Bond lengths and angles (calculated, isolated molecules, atoms numbered as in the SMILES, hydrogens last)

COC/C=C/[C@@H](O)[S@@](C)=O

bond: length (Å)
- C1-O2: 1.408
- O2-C3: 1.405
- C3-C4: 1.490
- C4=C5: 1.330
- C5-C6: 1.494
- C6-O7: 1.388
- C6-S8: 1.867
- S8-C9: 1.794
- S8=O10: 1.495
- C1-H11: 1.094
- C1-H12: 1.094
- C1-H13: 1.086
- C3-H14: 1.099
- C3-H15: 1.099
- C4-H16: 1.083
- C5-H17: 1.083
- C6-H18: 1.092
- O7-H19: 0.978
- C9-H20: 1.087
- C9-H21: 1.089
- C9-H22: 1.088

angle: value (degrees)
- C1-O2-C3: 111.4
- O2-C3-C4: 110.7
- C3-C4-C5: 124.2
- C4-C5-C6: 122.9
- C5-C6-O7: 115.2
- C5-C6-S8: 107.7
- O7-C6-S8: 105.4
- C6-S8-C9: 96.2
- C6-S8-O10: 101.1
- C9-S8-O10: 105.8

CO[C@H]1CC[C@@H](Oc2ccccc2)CC1

bond: length (Å)
- C1-O2: 1.409
- O2-C3: 1.420
- C3-C4: 1.527
- C4-C5: 1.526
- C5-C6: 1.521
- C6-O7: 1.425
- O7-C8: 1.360
- C8:C9: 1.393
- C9:C10: 1.395
- C10:C11: 1.386
- C11:C12: 1.394
- C12:C13: 1.385
- C6-C14: 1.516
- C14-C15: 1.526
- C15-C3: 1.520
- C13:C8: 1.397
- C1-H16: 1.093
- C1-H17: 1.095
- C1-H18: 1.086
- C3-H19: 1.098
- C4-H20: 1.090
- C4-H21: 1.094
- C5-H22: 1.090
- C5-H23: 1.092
- C6-H24: 1.096
- C9-H25: 1.079
- C10-H26: 1.081
- C11-H27: 1.080
- C12-H28: 1.081
- C13-H29: 1.081
- C14-H30: 1.090
- C14-H31: 1.090
- C15-H32: 1.093
- C15-H33: 1.090

angle: value (degrees)
- C1-O2-C3: 113.6
- O2-C3-C4: 112.3
- O2-C3-C15: 106.5
- C4-C3-C15: 110.5
- C3-C4-C5: 111.2
- C4-C5-C6: 110.1
- C5-C6-O7: 111.5
- C5-C6-C14: 110.6
- O7-C6-C14: 106.7
- C6-O7-C8: 118.9
- O7-C8-C9: 125.1
- O7-C8-C13: 115.2
- C9-C8-C13: 119.6
- C8-C9-C10: 119.5

CO[C@H]1CC[C@H](Oc2ccccc2)CC1

bond: length (Å)
- C1-O2: 1.408
- O2-C3: 1.423
- C3-C4: 1.526
- C4-C5: 1.525
- C5-C6: 1.525
- C6-O7: 1.433
- O7-C8: 1.360
- C8:C9: 1.397
- C9:C10: 1.385
- C10:C11: 1.394
- C11:C12: 1.387
- C12:C13: 1.395
- C6-C14: 1.519
- C14-C15: 1.526
- C15-C3: 1.519
- C13:C8: 1.393
- C1-H16: 1.087
- C1-H17: 1.095
- C1-H18: 1.093
- C3-H19: 1.098
- C4-H20: 1.090
- C4-H21: 1.092
- C5-H22: 1.092
- C5-H23: 1.090
- C6-H24: 1.093
- C9-H25: 1.081
- C10-H26: 1.081
- C11-H27: 1.080
- C12-H28: 1.081
- C13-H29: 1.079
- C14-H30: 1.090
- C14-H31: 1.091
- C15-H32: 1.090
- C15-H33: 1.091

angle: value (degrees)
- C1-O2-C3: 113.6
- O2-C3-C4: 112.3
- O2-C3-C15: 106.4
- C4-C3-C15: 110.3
- C3-C4-C5: 111.2
- C4-C5-C6: 111.1
- C5-C6-O7: 110.8
- C5-C6-C14: 111.1
- O7-C6-C14: 106.0
- C6-O7-C8: 119.0
- O7-C8-C9: 115.3
- O7-C8-C13: 125.0
- C9-C8-C13: 119.6
- C8-C9-C10: 120.2

C=C(C)Cc1cccc(-c2ccc(N)cc2)c1

bond: length (Å)
- C1=C2: 1.335
- C2-C3: 1.499
- C2-C4: 1.507
- C4-C5: 1.511
- C5:C6: 1.392
- C6:C7: 1.392
- C7:C8: 1.388
- C8:C9: 1.399
- C9-C10: 1.477
- C10:C11: 1.397
- C11:C12: 1.387
- C12:C13: 1.396
- C13-N14: 1.397
- C13:C15: 1.396
- C15:C16: 1.387
- C9:C17: 1.395
- C17:C5: 1.394
- C16:C10: 1.397
- C1-H18: 1.082
- C1-H19: 1.082
- C3-H20: 1.088
- C3-H21: 1.091
- C3-H22: 1.092
- C4-H23: 1.091
- C4-H24: 1.093
- C6-H25: 1.082
- C7-H26: 1.081
- C8-H27: 1.082
- C11-H28: 1.082
- C12-H29: 1.083
- N14-H30: 1.006
- N14-H31: 1.006
- C15-H32: 1.083
- C16-H33: 1.082
- C17-H34: 1.084

angle: value (degrees)
- C1-C2-C3: 122.5
- C1-C2-C4: 121.5
- C3-C2-C4: 116.0
- C2-C4-C5: 112.3
- C4-C5-C6: 121.5
- C4-C5-C17: 119.6
- C6-C5-C17: 118.9
- C5-C6-C7: 120.2
- C6-C7-C8: 120.3
- C7-C8-C9: 120.5
- C8-C9-C10: 121.0
- C8-C9-C17: 118.4
- C10-C9-C17: 120.6
- C9-C10-C11: 121.3